Enthalpies of homolysis, computed (gas phase, 298.15 K, ±0.5 kcal/mol)

C=CC(O)OC(C)=N:

bond	radicals formed	enthalpy of homolysis (kcal/mol)
C-O	C=C[CH]O + CC(=N)[O]	69.5
C-H	C=C[C](O)OC(C)=N + [H]	84.3
C-O	C=C[CH]OC(C)=N + [OH]	87.4
C-C	C=CC(O)O[C]=N + [CH3]	96.0
C-H	[CH2]C(=N)OC(O)C=C + [H]	96.5
C-C	[CH]=C + CC(=N)O[CH]O	99.2
C-O	C=CC([O])O + C[C]=N	99.5
N-H	C=CC(O)OC(C)=[N] + [H]	99.8
O-H	C=CC([O])OC(C)=N + [H]	109.8
C-H	C=[C]C(O)OC(C)=N + [H]	111.4
C-H	[CH]=CC(O)OC(C)=N + [H]	111.5

C=CC(OC(C)=N)C(=O)O:

bond	radicals formed	enthalpy of homolysis (kcal/mol)
C-O	C=C[CH]C(=O)O + CC(=N)[O]	59.7
C-C	C=C[CH]OC(C)=N + O=[C]O	74.1
C-H	C=C[C](OC(C)=N)C(=O)O + [H]	81.1
C-C	[CH]=C + CC(=N)O[CH]C(=O)O	92.3
C-H	[CH2]C(=N)OC(C=C)C(=O)O + [H]	96.5
C-C	C=CC(O[C]=N)C(=O)O + [CH3]	97.2
C-O	C=CC([O])C(=O)O + C[C]=N	99.2
N-H	C=CC(OC(C)=[N])C(=O)O + [H]	99.5
C-O	C=CC([C]=O)OC(C)=N + [OH]	108.4
O-H	C=CC(OC(C)=N)C([O])=O + [H]	110.6
C-H	C=[C]C(OC(C)=N)C(=O)O + [H]	110.6
C-H	[CH]=CC(OC(C)=N)C(=O)O + [H]	112.1